Tautomers, calculated (isolated molecules, 298.15 K, ±2 kJ/mol)

tautomer A: tautomer B | ΔH (A to B) (kJ/mol) | ΔG (A to B) (kJ/mol)
- O=C1CCC([N+](=O)[O-])CC1S: [O-][NH+](O)C1=CC=C(O)C(S)C1 | 155.1 | 153.4
- O=C1CCC([N+](=O)[O-])CC1S: [O-][NH+](O)C1=CCC(O)C(=S)C1 | 166.6 | 164.9
- O=C1CCC([N+](=O)[O-])CC1S: O=[N+]([O-])C1CC=C(O)C(S)C1 | 31.8 | 31.9
- O=C1CCC([N+](=O)[O-])CC1S: [O-][NH+](O)C1=CCC(O)=C(S)C1 | 142.8 | 139.4